A molecule relaxed and distorted: calculated positions (Å); atoms in the order of the SMILES, hydrogens last

# C=C[C@H](OC/C=C\c1ccc(N)cc1)C(C)=O

Relaxed:
atom x y z
C1 1.630 1.295 0.358
C2 0.792 1.821 1.249
C3 -0.335 1.054 1.864
O4 -1.602 1.535 1.430
C5 -1.920 1.112 0.103
C6 -2.339 -0.325 0.113
C7 -1.702 -1.354 -0.465
C8 -0.498 -1.292 -1.309
C9 0.531 -2.215 -1.098
C10 1.705 -2.173 -1.834
C11 1.882 -1.207 -2.828
N12 3.034 -1.197 -3.612
C13 0.846 -0.304 -3.072
C14 -0.323 -0.351 -2.326
C15 -0.327 1.130 3.388
C16 -1.613 0.789 4.087
O17 0.685 1.422 3.984
H18 2.423 1.885 -0.081
H19 1.550 0.260 0.049
H20 0.882 2.857 1.551
H21 -0.236 -0.011 1.608
H22 -2.740 1.755 -0.214
H23 -1.067 1.287 -0.552
H24 -3.205 -0.543 0.729
H25 -2.082 -2.351 -0.267
H26 0.415 -2.971 -0.331
H27 2.489 -2.895 -1.644
H28 3.842 -1.608 -3.174
H29 3.251 -0.306 -4.025
H30 0.953 0.431 -3.859
H31 -1.119 0.345 -2.552
H32 -2.345 1.571 3.896
H33 -1.429 0.694 5.152
H34 -2.027 -0.135 3.683

1.561 eV higher:
atom x y z
C1 1.670 1.272 0.322
C2 0.796 1.822 1.233
C3 -0.343 1.009 1.880
O4 -1.570 1.542 1.450
C5 -1.862 1.133 0.045
C6 -2.275 -0.324 0.043
C7 -1.723 -1.333 -0.502
C8 -0.523 -1.284 -1.283
C9 0.548 -2.182 -1.055
C10 1.675 -2.232 -1.869
C11 1.887 -1.226 -2.811
N12 3.011 -1.146 -3.606
C13 0.849 -0.273 -3.035
C14 -0.377 -0.340 -2.331
C15 -0.279 1.156 3.444
C16 -1.598 0.770 4.061
O17 0.744 1.429 4.020
H18 2.458 1.864 -0.048
H19 1.586 0.267 0.066
H20 0.872 2.895 1.558
H21 -0.217 -0.001 1.551
H22 -2.757 1.751 -0.214
H23 -1.096 1.344 -0.580
H24 -3.226 -0.533 0.717
H25 -2.112 -2.300 -0.250
H26 0.425 -2.910 -0.400
H27 2.499 -2.895 -1.633
H28 3.790 -1.583 -3.211
H29 3.273 -0.316 -4.024
H30 0.931 0.433 -3.849
H31 -1.051 0.373 -2.529
H32 -2.337 1.596 3.918
H33 -1.462 0.711 5.170
H34 -2.070 -0.137 3.695